Computed positions (Å), a relaxed molecule. Atoms in no particular order

32
C14H15NO2
C -0.953 3.005 -1.644
C 0.932 -1.595 1.701
H -3.060 2.879 -1.188
H 2.084 -1.322 3.477
C -2.182 2.235 -1.178
C 0.302 2.117 -1.677
C -1.193 3.641 -3.008
H 1.934 -3.716 4.158
C 1.455 -3.365 3.256
H -2.371 1.390 -1.839
H 0.619 -0.460 -0.808
H 0.106 1.385 -3.466
C 0.618 1.576 -0.325
H -0.307 4.164 -3.369
N 0.553 -6.752 3.169
H -2.011 4.360 -2.957
O 1.392 0.656 2.209
H -0.278 -2.168 0.012
C 0.109 -3.828 1.294
C 0.739 0.280 -0.032
H -0.454 -4.528 0.695
C 0.634 -5.640 2.853
H 0.745 2.303 0.470
H -2.055 1.850 -0.168
C 1.544 -2.038 2.875
H -0.740 3.804 -0.927
C 0.216 -2.498 0.913
H 1.145 2.752 -1.983
C 0.733 -4.263 2.463
O 0.173 1.030 -2.579
H -1.477 2.889 -3.747
C 1.048 -0.141 1.354

Bonds of each atom but hydrogen, with their lengths:
C1: C5 1.523, C6 1.538, C7 1.524, H26 1.094
C2: C25 1.396, C27 1.396, C32 1.499
C5: C1 1.523, H3 1.089, H10 1.089, H24 1.088
C6: C1 1.538, C13 1.490, H28 1.099, O30 1.418
C7: C1 1.524, H14 1.090, H16 1.090, H31 1.092
C9: H8 1.080, C25 1.383, C29 1.399
C13: C6 1.490, C20 1.334, H23 1.085
N15: C22 1.159
O17: C32 1.218
C19: H21 1.080, C27 1.388, C29 1.395
C20: H11 1.079, C13 1.334, C32 1.481
C22: N15 1.159, C29 1.435
C25: C2 1.396, H4 1.080, C9 1.383
C27: C2 1.396, H18 1.079, C19 1.388
C29: C9 1.399, C19 1.395, C22 1.435
O30: C6 1.418, H12 0.958
C32: C2 1.499, O17 1.218, C20 1.481

Double bonds: C13=C20, O17=C32
Triple bond: N15#C22
Aromatic bonds: C2:C25, C2:C27, C9:C25, C9:C29, C19:C27, C19:C29

C6 [C@H]: H28, O30, C13 anticlockwise seen from C1
C13=C20 E: C6 and C32 on opposite sides

SMILES: CC(C)[C@H](O)/C=C/C(=O)c1ccc(C#N)cc1

Atoms in the order of the SMILES: C5, C1, C7, C6, O30, C13, C20, C32, O17, C2, C27, C19, C29, C22, N15, C9, C25